Tautomeric equilibria (calculated, isolated molecules, 298.15 K, ±3 kJ/mol):

tautomer A: tautomer B | ΔH (A to B) (kJ/mol) | ΔG (A to B) (kJ/mol) | B at equilibrium (%)
C=C(O)OC(CCl)c1ccc([N+](=O)[O-])cc1: CC(=O)OC(CCl)c1ccc([N+](=O)[O-])cc1 | -110.5 | -113.3 | >99